## Calculated isomers (gas phase, 298.15 K)

### C5H8O2 (±0.3 kcal/mol)

| isomer | enthalpy above the lowest of these (kcal/mol) |
| --- | --- |
| CC(C)=CC(=O)O | 0.0 |
| C=C[C@@H](C)C(=O)O | 6.1 |
| CO/C(C)=C/C=O | 28.8 |
| C#C[C@@H](O)CCO | 54.7 |
| C=C(OC)[C@@H]1CO1 | 58.1 |
| COC#CCOC | 83.3 |
| COC1=C[C@@H]1OC | 87.8 |
| CC#C[C@@H](C)OO | 104.7 |

### C3H6ClN (±0.15 kcal/mol)

| isomer | enthalpy above the lowest of these (kcal/mol) |
| --- | --- |
| C[C@@H]1N[C@H]1Cl | 0.0 |
| C[C@@H]1N[C@@H]1Cl | 0.7 |

### C8H21NOSi2 (±0.5 kcal/mol)

| isomer | enthalpy above the lowest of these (kcal/mol) |
| --- | --- |
| C[Si](C)(C)C/C(=N\O)[Si](C)(C)C | 0.0 |
| C[Si](C)(C)C[C@@H](N=O)[Si](C)(C)C | 17.5 |